**Tautomeric equilibria, computed (isolated molecules, 298.15 K, from a machine-learned potential, ±2 kJ/mol)**

| tautomer A | tautomer B | ΔH (A to B) (kJ/mol) | ΔG (A to B) (kJ/mol) | B at equilibrium (%) |
| --- | --- | --- | --- | --- |
| CC(=O)Nc1ccc(C(C)=O)cn1 | C=C(O)N=c1ccc(C(C)=O)c[nH]1 | 137 | 140 | <1 |
| CC(=O)Nc1ccc(C(C)=O)cn1 | C=C(O)N=C1C=CC(=C(C)O)C=N1 | 199 | 203 | <1 |
| CC(=O)Nc1ccc(C(C)=O)cn1 | C=C(O)C1C=CC(=NC(C)=O)N=C1 | 205 | 206 | <1 |
| CC(=O)Nc1ccc(C(C)=O)cn1 | CC(=O)N=C1CC=C(C(C)=O)C=N1 | 150 | 149 | <1 |
| CC(=O)CCNC(=O)C(N)c1ccco1 | CC(=O)CCN=C(O)C(N)c1ccco1 | 63 | 64 | <1 |
| CC(=O)CCNC(=O)C(N)c1ccco1 | CC(=O)CCNC(O)=C(N)c1ccco1 | 78 | 76 | <1 |
| CC(=O)CCNC(=O)C(N)c1ccco1 | CC(=O)CCNC(O)C(=N)c1ccco1 | 85 | 84 | <1 |
| CC(=O)CCNC(=O)C(N)c1ccco1 | CC(O)=CCNC(O)C(=N)c1ccco1 | 124 | 128 | <1 |
| CSC1CC(C#N)OC1=O | CSC1=C(O)OC(C#N)C1 | 93 | 90 | <1 |